## Bond strengths of CC(=O)CCPOc1ccccc1 (computed, gas phase, 298.15 K, machine-learned potential, ±0.6 kcal/mol)

| bond | radicals formed | bond dissociation enthalpy (kcal/mol) |
| --- | --- | --- |
| C-H | CC(=O)CCPOc1cc[c]cc1 + hydrogen atom ([H]) | 113.6 |
| C-H | CC(=O)CCPOc1c[c]ccc1 + hydrogen atom ([H]) | 112.6 |
| C-H | CC(=O)CCPOc1[c]cccc1 + hydrogen atom ([H]) | 112.4 |
| C-H | CC(=O)C[CH]POc1ccccc1 + hydrogen atom ([H]) | 97.0 |
| C-H | [CH2]C(=O)CCPOc1ccccc1 + hydrogen atom ([H]) | 96.4 |
| C-H | CC(=O)[CH]CPOc1ccccc1 + hydrogen atom ([H]) | 90.0 |
| C-C | methyl radical ([CH3]) + O=[C]CCPOc1ccccc1 | 84.7 |
| C-C | acetyl radical (C[C]=O) + [CH2]CPOc1ccccc1 | 83.0 |
| C-C | [CH2]C(C)=O + [CH2]POc1ccccc1 | 80.6 |
| P-H | CC(=O)CC[P]Oc1ccccc1 + hydrogen atom ([H]) | 76.6 |
| C-O | CC(=O)CCP[O] + phenyl radical ([c]1ccccc1) | 72.8 |
| C-P | [CH2]CC(C)=O + [PH]Oc1ccccc1 | 71.0 |
| O-P | CC(=O)CC[PH] + phenoxy radical ([O]c1ccccc1) | 64.8 |